Acidities of CSCS(=O)(=O)NCC=O, computed (isolated molecules, 298.15 K, machine-learned potential, ±0.5 kcal/mol)

ion formed	atom	deprotonation enthalpy (kcal/mol)
CSCS(=O)(=O)[N-]CC=O	N	334.8
CSCS(=O)(=O)N[CH-]C=O	C	338.3
CS[CH-]S(=O)(=O)NCC=O	C	347.5